Electron affinities of radicals (computed, isolated molecules, 298.15 K, machine-learned potential, ±0.5 kcal/mol):

radical,anion,electron affinity (kcal/mol)
CC1=CC1C[NH],CC1=CC1C[NH-],15.6
C[C](O)C(=O)OCC#N,C[C-](O)C(=O)OCC#N,37.7
CN(C)C1N[C]1C=O,CN(C)C1N[C-]1C=O,38.1
CN(C)C1[N]C1C=O,CN(C)C1[N-]C1C=O,45.1
CC(O)C(=O)O[CH]C#N,CC(O)C(=O)O[CH-]C#N,46.6
O=C1[CH]C(CCO)N1,O=C1[CH-]C(CCO)N1,49.2
[O]CC1COOC1,[O-]CC1COOC1,52.4
[CH2]S(=O)(=O)OC(C)C=C,C=CC(C)OS([CH2-])(=O)=O,57.1
[CH2]S(=O)(=O)CC#N,[CH2-]S(=O)(=O)CC#N,66.4
CC([O])C(=O)OCC#N,CC([O-])C(=O)OCC#N,68.2
CS(=O)(=O)[CH]C#N,CS(=O)(=O)[CH-]C#N,73.5
O=C1CC(CCO)[N]1,O=C1CC(CCO)[N-]1,74.8